**Calculated reaction thermochemistry (gas phase, 298.15 K, from a machine-learned potential, ±0.03 eV)**

reaction	reaction enthalpy (eV)	Gibbs energy of reaction (eV)	log10 K
CCc1cc(C#N)oc1N + nitric acid (O[N+](=O)[O-]) ⇌ CCc1c(N)oc(C#N)c1[N+](=O)[O-] + water (O)	-1.033	-0.957	16.2
CCc1cc(C#N)oc1N + chlorine (ClCl) ⇌ CC(Cl)c1cc(C#N)oc1N + hydrogen chloride (Cl)	-1.370	-1.316	22.2
CC(=O)OCC(O)C(O)C1CO1 ⇌ CC(=O)OCC(=O)C(O)C1CO1 + hydrogen ([H][H])	0.797	0.412	-7.0
CC(=O)OCC(O)C(O)C1CO1 ⇌ CC(=O)OC=CC(O)C1CO1 + water (O)	0.590	0.060	-1.0